# Electron affinities of radicals (calculated, gas phase, 298.15 K, ±0.5 kcal/mol)

radical: anion; electron affinity (kcal/mol)
- COc1cnccc1C[NH]: COc1cnccc1C[NH-]; 29.8
- COc1cnccc1C[O]: COc1cnccc1C[O-]; 52.5
- [CH2]S(=O)(=O)c1cnccc1OC: [CH2-]S(=O)(=O)c1cnccc1OC; 56.7